Relaxed molecules: computed positions (bohr); atoms in no particular order

Si1: at (-0.850, -2.491, 5.220)
C2: at (-0.116, 0.370, 3.254)
H3: at (-1.362, 1.911, 3.819)
H4: at (1.462, 7.264, -1.910)
H5: at (1.245, -4.328, 5.204)
H6: at (1.391, -6.845, -4.320)
H7: at (0.392, 1.520, -3.184)
O8: at (-3.172, 4.441, 0.268)
C9: at (-0.426, 6.687, -2.499)
H10: at (1.716, -7.108, -0.977)
O11: at (-1.326, -2.893, -3.672)
H12: at (-1.749, 8.231, -2.220)
H13: at (-0.322, 6.205, -4.499)
H14: at (-2.450, -0.488, 0.028)
C15: at (0.399, 2.100, -1.201)
H16: at (-3.145, -3.731, 4.224)
C17: at (-1.263, 4.418, -0.997)
H18: at (3.927, -5.331, -2.702)
C19: at (-0.479, -0.077, 0.445)
C20: at (1.944, -5.871, -2.604)
H21: at (2.342, 2.619, -0.733)
H22: at (1.824, 0.976, 3.623)
C23: at (0.340, -3.561, -2.271)
O24: at (0.998, -2.302, -0.158)
H25: at (-1.315, -1.714, 7.859)

SMILES: CC(=O)C[C@H](C[SiH3])OC(C)=O


H1: at (-5.894, -2.209, -2.453)
O2: at (1.542, -2.459, 0.788)
C3: at (2.018, -0.241, 0.856)
C4: at (-5.648, -0.358, -3.321)
H5: at (7.259, -0.016, 3.896)
N6: at (-3.070, 0.499, -2.972)
O7: at (4.062, 0.746, 1.973)
C8: at (5.714, -1.090, 3.090)
C9: at (-2.194, 0.963, -0.838)
H10: at (-6.040, -0.495, -5.329)
H11: at (1.314, 2.274, -2.182)
Br12: at (-4.141, 0.672, 2.276)
H13: at (0.486, 3.491, 0.824)
C14: at (0.455, 1.815, -0.366)
H15: at (4.719, -2.144, 4.542)
H16: at (-6.977, 0.947, -2.443)
H17: at (6.398, -2.393, 1.657)

SMILES: C/N=C(\Br)CC(=O)OC


O1: at (-4.975, -0.136, -0.336)
H2: at (-0.308, -5.609, -2.110)
H3: at (-2.630, 2.089, 5.273)
H4: at (2.048, -3.392, 1.431)
C5: at (-3.412, -1.788, -0.159)
C6: at (0.286, 2.887, 2.491)
H7: at (2.823, 0.062, 4.168)
C8: at (-0.734, -1.593, -1.133)
C9: at (-1.125, 3.455, 4.945)
C10: at (1.063, -1.630, 1.087)
C11: at (1.479, 0.321, 2.637)
H12: at (3.709, 4.890, 3.506)
H13: at (-3.879, -3.600, 0.776)
H14: at (0.169, 3.388, 6.551)
H15: at (3.281, 4.543, 0.218)
H16: at (2.879, -4.930, -5.524)
H17: at (2.586, -1.529, -5.098)
C18: at (-0.222, -3.740, -2.940)
H19: at (1.457, 6.768, 1.919)
C20: at (-1.080, -3.504, -5.633)
H21: at (-2.020, -1.769, -6.158)
H22: at (-1.762, -5.174, -6.582)
C23: at (1.691, -3.359, -5.000)
H24: at (-1.961, 5.337, 4.878)
H25: at (-1.079, 2.920, 0.947)
C26: at (2.303, 4.891, 1.997)
H27: at (-0.595, 0.195, -2.152)

SMILES: CC(C)/C=C\[C@H](C=O)C1CC1


O1: at (2.395, 3.212, 6.549)
C2: at (-0.068, -2.008, -2.442)
C3: at (0.142, 0.072, 4.418)
H4: at (4.390, 4.156, 1.883)
C5: at (3.019, 2.652, 2.023)
H6: at (-3.177, 1.254, -5.968)
H7: at (-2.302, -3.121, -6.950)
H8: at (3.242, 1.801, -1.922)
N9: at (-4.587, 0.008, -6.318)
H10: at (3.506, 6.737, 5.240)
C11: at (-3.767, -2.532, -5.619)
H12: at (-0.705, -0.388, 6.218)
H13: at (-6.055, 0.545, -5.217)
H14: at (-0.148, -5.930, -3.953)
C15: at (0.606, -0.649, -0.085)
C16: at (4.150, 5.225, 6.486)
H17: at (0.999, -1.409, -4.084)
C18: at (2.359, 1.303, -0.146)
C19: at (1.904, 2.033, 4.316)
H20: at (-1.863, -2.753, 2.384)
H21: at (-5.360, -3.810, -5.896)
C22: at (-0.799, -4.766, -2.405)
C23: at (-2.754, -2.803, -2.973)
H24: at (-0.840, -5.694, -0.588)
H25: at (4.275, 5.926, 8.407)
H26: at (6.009, 4.578, 5.869)
H27: at (-4.089, -2.388, -1.474)
C28: at (-0.490, -1.243, 2.250)

SMILES: COc1ccc([C@H]2C[C@@H]2CN)cc1


H1: at (5.019, -0.040, 3.083)
C2: at (-2.168, 1.168, -3.040)
H3: at (4.921, -3.315, 3.796)
H4: at (-1.739, 4.206, -0.310)
H5: at (2.305, -1.392, 4.527)
H6: at (-4.893, 2.493, 4.025)
C7: at (1.282, -0.189, -0.297)
H8: at (-0.376, 1.550, 3.091)
H9: at (-1.737, 2.645, -4.405)
H10: at (-6.112, 0.556, 0.300)
C11: at (0.000, -0.761, -2.827)
C12: at (4.731, -3.023, -1.033)
O13: at (-5.670, 3.563, 2.785)
H14: at (3.952, -3.649, -2.828)
C15: at (-2.521, 2.297, -0.369)
C16: at (-5.281, 2.454, 0.375)
H17: at (1.291, -0.664, -4.426)
H18: at (5.804, -4.578, -0.221)
C19: at (-0.944, 0.598, 1.360)
H20: at (-0.737, -2.686, -2.727)
C21: at (3.793, -1.721, 3.149)
H22: at (-2.003, -1.111, 1.861)
H23: at (-6.312, 3.641, -0.954)
H24: at (-3.900, 0.253, -3.681)
H25: at (2.540, 1.468, -0.534)
H26: at (6.041, -1.447, -1.395)
N27: at (2.714, -2.317, 0.695)

SMILES: CN(C)[C@H]1CC[C@@H](CO)C1


C1: at (1.111, 1.305, 1.291)
H2: at (-1.047, -3.772, -3.348)
C3: at (-0.521, 6.137, 3.325)
H4: at (-4.670, -6.664, -2.486)
C5: at (2.481, 3.495, 0.795)
C6: at (-3.232, -6.290, -1.060)
H7: at (-4.901, -1.546, 0.315)
H8: at (-0.389, 1.361, 2.682)
H9: at (-5.360, -1.962, -2.959)
C10: at (4.921, 1.198, -2.294)
H11: at (1.321, -4.922, 0.553)
H12: at (-3.077, 0.207, -1.855)
H13: at (-4.432, 6.452, 5.044)
C14: at (2.002, 5.932, 2.222)
C15: at (-1.978, -3.738, -1.501)
H16: at (-4.149, -6.331, 0.787)
H17: at (5.464, 5.123, -1.421)
H18: at (3.394, 6.115, 3.735)
C19: at (0.071, -3.280, 0.500)
C20: at (-2.600, 6.296, 4.239)
C21: at (1.617, -0.945, 0.018)
C22: at (-3.937, -1.631, -1.508)
H23: at (3.962, -2.711, -2.779)
H24: at (2.309, 7.529, 0.954)
C25: at (3.542, -0.975, -1.780)
H26: at (-0.832, -3.149, 2.353)
C27: at (4.392, 3.429, -1.012)
H28: at (-1.858, -7.823, -1.118)
H29: at (6.409, 1.158, -3.693)

SMILES: C#CCc1cccc(CC(C)C)c1


Si1: at (-2.189, 1.638, 0.112)
H2: at (-2.154, -3.062, 0.697)
H3: at (3.392, -4.529, -2.889)
O4: at (0.987, -2.037, -1.420)
H5: at (1.114, -5.859, -0.735)
H6: at (-4.689, 3.486, -3.391)
C7: at (0.389, 4.044, 0.104)
C8: at (-0.717, -1.564, 0.625)
H9: at (-5.933, 0.815, 2.816)
C10: at (5.968, -2.361, 0.586)
H11: at (-2.575, 1.156, -4.505)
H12: at (-5.407, 0.256, -2.995)
H13: at (1.761, 3.617, -1.374)
C14: at (-3.875, 1.637, -2.981)
H15: at (7.246, -2.536, 2.181)
C16: at (-4.441, 2.235, 2.763)
O17: at (4.045, -4.189, 0.923)
H18: at (-0.353, 5.935, -0.242)
H19: at (-3.479, 2.212, 4.586)
H20: at (-5.341, 4.079, 2.558)
H21: at (5.189, -0.452, 0.528)
H22: at (1.384, 4.074, 1.909)
C23: at (2.370, -4.266, -1.114)
H24: at (7.007, -2.709, -1.168)
H25: at (0.300, -1.622, 2.426)

SMILES: COCOC[Si](C)(C)C